**Reaction enthalpies from bond strengths (calculated, gas phase, 298.15 K, bond dissociation enthalpies in kJ/mol, from a machine-learned potential, ±2 kJ/mol)**

CN(C)C1CCCCC1=O + hydrogen, [H][H] -> dimethylamine, CNC + cyclohexanone, O=C1CCCCC1
Broken: N-C in CN(C)C1CCCCC1=O 292.7, H-H in hydrogen, [H][H] 435.4
Formed: N-H in dimethylamine, CNC 392.6, C-H in cyclohexanone, O=C1CCCCC1 382.6
ΔH = 728.1 - 775.2 = -47.1 kJ/mol

CCC(COC)C(=O)NCS + methane, C -> CCOC + CCCC(=O)NCS
Broken: C-C in CCC(COC)C(=O)NCS 340.8, C-H in methane, C 438.0
Formed: C-C in CCOC 364.9, C-H in CCCC(=O)NCS 394.1
ΔH = 778.8 - 759.0 = 19.8 kJ/mol

CC(C)(C)CC#CCN + methane, C -> CCC#CCC(C)(C)C + ammonia, N
Broken: C-N in CC(C)(C)CC#CCN 306.9, C-H in methane, C 438.0
Formed: C-C in CCC#CCC(C)(C)C 327.4, N-H in ammonia, N 448.6
ΔH = 744.9 - 776.0 = -31.1 kJ/mol